# Geometry and vibrations, computed (isolated molecules, Å, at the energy minimum)

## NC(=O)CC(=O)/C=C(/O)CC(=O)O, C7H9NO5

Vibrational wavenumbers, cm⁻¹: 17, 24, 54, 58, 90, 118, 174, 227, 262, 302, 379, 394, 419, 452, 458, 525, 534, 578, 588, 621, 670, 694, 707, 775, 792, 850, 854, 901, 949, 957, 967, 982, 1107, 1154, 1180, 1198, 1230, 1282, 1311, 1336, 1367, 1379, 1414, 1449, 1457, 1500, 1611, 1647, 1714, 1768, 1789, 3050, 3081, 3107, 3151, 3209, 3500, 3543, 3703, 3760
Zero-point energy: 104.9 kcal/mol
Entropy at 298.15 K (vibrations below 60 cm^-1 counted as 60): 482.3 J/(mol K)
Rotational constants (GHz): 1.957, 0.318, 0.281

22
NC(=O)CC(=O)/C=C(/O)CC(=O)O C7H9NO5
C -1.939 -1.541 0.732
C -0.734 -0.753 0.250
H 4.236 2.252 -1.668
C -3.168 -1.501 -0.169
C 1.016 0.836 0.998
C -0.091 0.092 1.236
H 1.973 -0.141 -0.647
O 3.426 2.399 0.439
H -0.511 0.143 2.229
H -1.982 -1.569 -1.821
H 2.302 2.042 1.684
C 2.933 1.731 -0.444
C 1.707 0.871 -0.342
O -0.340 -0.870 -0.911
N -2.927 -1.682 -1.489
H 1.003 1.189 -1.111
O 3.454 1.684 -1.670
H -1.621 -2.585 0.797
O 1.505 1.571 1.996
O -4.281 -1.375 0.304
H -3.704 -1.569 -2.114
H -2.259 -1.224 1.719

## NC(=O)CC(=O)/C=C(/O)Cc1ccccc1, C12H13NO3

Vibrational wavenumbers, cm⁻¹: 7, 22, 34, 54, 64, 86, 119, 168, 231, 264, 288, 328, 379, 402, 410, 468, 484, 497, 508, 525, 540, 575, 618, 628, 650, 708, 716, 760, 785, 839, 844, 866, 868, 907, 924, 942, 960, 977, 994, 1012, 1019, 1051, 1100, 1106, 1155, 1175, 1196, 1199, 1201, 1231, 1257, 1298, 1328, 1332, 1362, 1364, 1378, 1446, 1451, 1453, 1488, 1534, 1610, 1631, 1650, 1654, 1716, 1766, 3045, 3063, 3118, 3144, 3172, 3178, 3191, 3201, 3204, 3211, 3534, 3699, 3725
Zero-point energy: 145.9 kcal/mol
Entropy at 298.15 K (vibrations below 60 cm^-1 counted as 60): 521.3 J/(mol K)
Rotational constants (GHz): 1.794, 0.186, 0.180

29
NC(=O)CC(=O)/C=C(/O)Cc1ccccc1 C12H13NO3
C -2.532 0.079 1.580
O -1.039 -1.585 -1.082
C 2.235 1.490 -2.775
H 3.505 2.418 -0.762
H 5.107 2.580 -1.441
H 1.719 2.420 -3.030
C -3.629 -0.406 2.282
C -1.305 -1.916 2.114
H 0.756 -0.483 1.144
C -1.356 -0.668 1.491
C 0.593 -0.094 -1.722
N 4.119 2.447 -1.562
O 4.463 1.559 -3.619
H 0.479 -0.505 -2.715
C -2.404 -2.407 2.814
H 2.108 0.806 -3.609
H -2.582 1.048 1.101
C -3.567 -1.652 2.899
C 3.722 1.813 -2.689
H -4.420 -2.029 3.446
C 1.565 0.964 -1.517
H -0.396 -2.501 2.058
H -0.142 0.935 0.720
H -4.529 0.188 2.349
H -1.569 -1.826 -0.312
C -0.184 -0.152 0.700
O 1.825 1.447 -0.417
H -2.347 -3.373 3.295
C -0.194 -0.598 -0.744

## NC(=O)CC(=O)/C=C(\O)Cc1ccccc1, C12H13NO3

Vibrational wavenumbers, cm⁻¹: 19, 25, 34, 48, 59, 105, 156, 172, 208, 281, 329, 345, 370, 399, 410, 432, 457, 524, 541, 556, 586, 620, 629, 645, 692, 711, 761, 794, 806, 849, 860, 898, 930, 936, 945, 951, 972, 982, 989, 1008, 1020, 1051, 1101, 1118, 1162, 1173, 1199, 1200, 1205, 1231, 1238, 1321, 1333, 1338, 1363, 1373, 1402, 1464, 1467, 1481, 1489, 1536, 1614, 1634, 1644, 1657, 1675, 1772, 3045, 3060, 3088, 3157, 3173, 3174, 3189, 3199, 3200, 3210, 3240, 3564, 3712
Zero-point energy: 146.3 kcal/mol
Entropy at 298.15 K (vibrations below 60 cm^-1 counted as 60): 515.8 J/(mol K)
Rotational constants (GHz): 0.836, 0.268, 0.223

29
NC(=O)CC(=O)/C=C(\O)Cc1ccccc1 C12H13NO3
N -2.136 -0.474 4.255
H -2.456 -1.204 4.866
C 0.286 0.806 -3.703
C 1.043 -1.349 -2.124
H 1.663 0.698 2.534
C 0.247 -1.555 -3.245
C 0.145 0.363 0.787
H -0.437 0.190 -0.103
H -0.004 1.648 -4.315
H 1.336 -2.190 -1.508
C -0.134 -0.477 -4.036
O -3.559 -1.156 2.627
H 1.406 2.007 -2.322
H 2.939 1.032 -0.670
C 2.295 0.159 -0.549
O 2.278 0.575 1.765
H -0.753 -0.635 -4.908
C 1.507 0.372 0.709
C -2.643 -0.451 3.000
C 1.467 -0.066 -1.781
H -0.075 -2.555 -3.499
H -2.442 0.428 1.084
H 2.961 -0.688 -0.367
C 1.082 1.008 -2.581
H -1.267 -0.003 4.442
C -0.514 0.582 2.043
O 0.118 0.772 3.099
C -2.023 0.590 2.071
H -2.332 1.575 2.430

## N/C(O)=C\C(=O)CBr, C4H6BrNO2

Vibrational wavenumbers, cm⁻¹: 21, 116, 122, 143, 236, 337, 381, 420, 428, 476, 565, 606, 686, 728, 748, 781, 893, 966, 1005, 1109, 1174, 1193, 1236, 1246, 1406, 1447, 1464, 1576, 1631, 1708, 3110, 3178, 3232, 3427, 3713, 3836
Zero-point energy: 64.8 kcal/mol
Entropy at 298.15 K (vibrations below 60 cm^-1 counted as 60): 395.1 J/(mol K)
Rotational constants (GHz): 2.851, 0.621, 0.512

14
N/C(O)=C\C(=O)CBr C4H6BrNO2
N -0.850 1.287 -1.562
H -0.007 1.750 -1.237
C 1.668 -0.409 1.569
H -1.477 1.668 -2.244
C -1.140 0.136 -0.969
H -2.426 -1.240 -0.944
O -2.275 -0.420 -1.421
H 1.647 0.258 2.425
O 1.242 1.276 0.038
Br 1.164 -2.164 2.228
C -0.368 -0.448 0.013
C 0.812 0.193 0.466
H -0.675 -1.393 0.430
H 2.686 -0.495 1.208

## N/C(O)=C/C(=O)CC(=O)O, C5H7NO4

Vibrational wavenumbers, cm⁻¹: 41, 77, 125, 167, 175, 200, 293, 343, 422, 432, 512, 531, 560, 630, 659, 732, 764, 810, 828, 893, 964, 988, 1014, 1020, 1075, 1157, 1208, 1266, 1314, 1319, 1441, 1456, 1480, 1536, 1613, 1633, 1712, 1838, 2828, 3049, 3151, 3236, 3475, 3628, 3766
Zero-point energy: 80.6 kcal/mol
Entropy at 298.15 K (vibrations below 60 cm^-1 counted as 60): 409.1 J/(mol K)
Rotational constants (GHz): 3.719, 0.632, 0.562

17
N/C(O)=C/C(=O)CC(=O)O C5H7NO4
O 3.388 1.795 -0.455
C 0.060 0.453 0.000
O -2.212 -0.910 -0.781
H -2.713 -2.991 0.280
H -1.757 -0.047 -1.054
H 1.892 0.557 1.143
H 0.310 -1.205 1.366
O 1.589 2.216 -1.685
C 2.198 1.741 -0.598
H -1.362 -3.052 1.365
C -0.297 -0.767 0.592
C -1.455 -1.411 0.159
N -1.885 -2.573 0.660
H 0.939 2.038 1.067
C 1.288 1.178 0.489
H 0.639 1.986 -1.627
O -0.622 0.992 -0.922

## N/C(O)=C\C(=O)CC(=O)O, C5H7NO4

Vibrational wavenumbers, cm⁻¹: 38, 77, 117, 156, 182, 297, 321, 362, 416, 422, 439, 513, 537, 631, 650, 679, 748, 766, 805, 862, 893, 964, 986, 1002, 1105, 1159, 1208, 1233, 1270, 1317, 1419, 1450, 1470, 1481, 1580, 1625, 1706, 1835, 3046, 3145, 3216, 3411, 3462, 3713, 3838
Zero-point energy: 80.8 kcal/mol
Entropy at 298.15 K (vibrations below 60 cm^-1 counted as 60): 408.6 J/(mol K)
Rotational constants (GHz): 3.717, 0.614, 0.544

17
N/C(O)=C\C(=O)CC(=O)O C5H7NO4
C 0.627 -2.774 0.215
C -0.170 2.073 -0.346
H -1.595 2.827 -1.561
N -1.245 2.000 -1.115
O 0.321 3.315 -0.240
H -0.945 -2.273 -0.688
O 1.536 -3.531 0.420
H -0.070 -1.603 1.824
H 1.534 -1.157 1.255
O -0.382 -3.074 -0.601
H 1.099 3.298 0.322
C -0.136 -0.311 0.161
H -1.649 1.078 -1.237
C 0.404 0.990 0.293
H 1.283 1.149 0.899
O -1.147 -0.575 -0.529
C 0.535 -1.430 0.929